## Proton affinities, calculated (gas phase, 298.15 K, machine-learned potential, ±0.5 kcal/mol)

### CN=C(Cl)Cc1ccc([N+](=O)[O-])cc1

ion formed: atom, proton affinity (kcal/mol)
C[NH+]=C(Cl)Cc1ccc([N+](=O)[O-])cc1: N, 210.7

### BrC12CCC1CCCN2

BrC12CCC1CCC[NH2+]2: N, 217.8

### COc1nc(C)no1

COc1[nH+]c(C)no1: N, 209.7
COc1nc(C)[nH+]o1: N, 205.4
C[OH+]c1nc(C)no1: O, 161.6